Geometry (computed, gas phase, Å, at the energy minimum)

23
C6H10N2O5
H 1.004 -1.213 -2.136
H -1.072 1.619 -1.294
H -1.652 -1.775 -0.185
C -1.627 -0.937 -0.878
O 3.136 -0.797 -0.776
O 1.800 -0.046 0.846
O 0.429 -1.607 1.741
H -0.641 0.280 3.033
H -0.426 0.690 -2.667
C 0.143 0.672 2.398
C -0.291 0.929 -1.604
C 0.744 -0.462 1.597
C 2.027 -0.700 -0.364
N -0.342 -0.265 -0.771
H 0.923 1.178 2.960
H -2.413 -0.235 -0.604
H 0.538 -2.153 -0.711
C 0.763 -1.150 -1.070
O 0.266 2.526 1.009
N -0.475 1.697 1.506
H 0.670 1.427 -1.477
H -1.824 -1.306 -1.893
O -1.683 1.629 1.341
SMILES: CN(C)CC(=O)OC(=O)C[N+](=O)[O-]

31
C10H16O5
H -2.970 -0.702 -3.524
C 1.935 -1.783 1.443
C -3.047 1.021 0.466
H 1.139 1.419 0.363
O -2.810 2.493 2.318
H 1.360 -0.186 -1.576
H 3.763 0.249 1.275
H -3.329 0.018 0.779
C -2.298 1.703 1.586
C -2.327 -0.033 -2.965
C -0.367 0.300 1.253
H 0.938 -2.200 1.567
H 3.388 0.768 -0.372
C 1.926 -0.599 0.477
H 0.407 -1.467 -0.814
O -0.980 -0.715 1.078
H -1.336 -0.461 -2.843
C 1.403 -1.035 -0.892
H 1.500 0.898 1.990
O -0.957 1.442 1.749
H 2.309 -1.480 2.422
O -1.288 1.508 -1.118
C -2.308 0.927 -0.844
H -2.246 0.930 -3.462
C 1.093 0.558 1.034
H 2.070 -1.784 -1.321
H 4.001 -0.861 -0.077
C 3.354 -0.077 0.317
H -3.959 1.596 0.315
H 2.590 -2.567 1.063
O -2.956 0.120 -1.685
SMILES: COC(=O)CC(=O)OC(=O)CC(C)(C)C

21
C7H8O6
O -0.263 -2.583 0.231
O -2.596 3.094 -0.405
H -1.429 -2.753 1.943
H -2.255 -2.080 0.525
H 1.368 -1.307 -1.331
O 1.654 1.230 0.032
H 0.345 3.396 0.066
H 2.227 -2.067 0.005
C 1.574 -1.241 -0.264
H -1.326 2.977 -1.958
C 2.339 0.028 0.016
C -1.532 -2.816 0.863
O 0.161 0.768 -1.605
O 3.502 0.048 0.270
C 0.480 1.406 -0.643
H -0.619 2.227 0.966
C -1.506 2.889 -0.875
H -1.824 -3.814 0.560
O -0.252 -0.546 1.169
C -0.308 2.526 -0.034
C 0.261 -1.382 0.469
SMILES: COC(=O)CC(=O)OC(=O)CC=O

26
C8H12O6
O -0.676 -1.594 1.218
H 2.027 -0.405 -1.775
H 2.751 3.149 -0.835
H 1.752 1.472 0.627
C 2.316 2.254 -1.284
C -2.489 -1.020 -0.282
C 1.618 -0.129 -0.803
H 3.950 1.802 -2.242
C -1.694 -1.469 -1.482
O -2.600 -0.777 2.032
C 2.279 1.128 -0.264
O -0.539 0.932 -0.583
H 3.301 0.887 0.037
H -1.132 -0.285 3.415
H -1.791 -1.924 3.562
H 1.770 -0.984 -0.141
C 0.135 0.010 -0.946
C -1.791 -1.171 1.046
O -2.144 -2.182 -2.326
O 3.021 1.889 -2.463
H -2.768 0.025 -0.399
H -2.796 -0.521 4.021
H 1.308 2.503 -1.609
O -0.377 -1.085 -1.597
C -2.033 -0.888 3.345
H -3.399 -1.615 -0.272
SMILES: COC(=O)CC(=O)OC(=O)CCCO

23
C7H10O6
H 1.061 -2.598 0.256
C 1.876 -1.050 -0.988
H -1.363 0.151 3.226
C -0.338 1.793 -1.543
H -2.041 2.429 -0.486
C -1.422 1.539 -0.523
H -0.563 1.723 3.405
H 2.688 -2.922 -0.346
H 2.531 -0.940 -1.853
H -2.314 1.577 3.730
C 1.717 -2.513 -0.614
H 2.310 -0.474 -0.170
C 0.560 -0.423 -1.323
C -1.487 1.225 3.125
O 1.237 -3.292 -1.691
O 0.111 0.651 1.131
O 0.713 0.905 -1.620
H -2.033 0.702 -0.863
O -0.497 -0.990 -1.395
O -0.314 2.761 -2.238
H 0.335 -3.004 -1.857
O -1.836 1.557 1.773
C -0.930 1.194 0.863
SMILES: COC(=O)CC(=O)OC(=O)CCO

27
C8H13O5P
C 1.211 -0.480 1.021
H 2.531 -2.126 0.816
C -2.754 2.170 2.016
H -1.985 1.755 2.667
O 0.726 -0.816 2.057
H 1.531 -3.540 -2.991
O 0.889 0.665 0.341
H 3.021 -2.892 -3.733
H 1.530 -1.910 -3.685
H -1.613 -0.315 1.205
H -3.199 -0.474 0.438
C 2.131 -2.651 -3.166
H 3.096 -0.650 0.020
O 0.473 1.989 2.142
O 2.603 -2.119 -1.919
H -0.392 2.260 -0.953
C -2.215 -0.015 0.347
C 2.223 -1.264 0.229
C 0.246 1.720 1.003
H -1.749 -0.391 -0.563
C 1.634 -1.754 -1.074
O 0.458 -1.834 -1.313
C -0.696 2.405 0.081
P -2.459 1.801 0.245
H -3.721 1.749 2.291
H -0.713 3.468 0.314
H -2.804 3.248 2.164
SMILES: COC(=O)CC(=O)OC(=O)CP(C)C